## Tautomers, calculated (gas phase, 298.15 K, from a machine-learned potential, ±1.9 kJ/mol)

{"tautomer_a": "CCCC(=O)N(C)CCO", "tautomer_b": "CCC=C(O)N(C)CCO", "delta_h_a_to_b_kj_per_mol": 101, "delta_g_a_to_b_kj_per_mol": 102, "b_at_equilibrium": "<1"}